**Calculated conformers (isolated molecules, atoms numbered as in the SMILES, hydrogens last, ±0.1 kcal/mol)**

N#C[C@H]1CSC[C@](OC(=O)c2nnsn2)(C(=O)Cl)C1:

conformer	shape	ΔE (kcal/mol)
1	C6-C7-O8-C9 -168°; C7-O8-C9-O10 2°; O8-C9-C11-N12 -1°; C6-C7-C16-O17 -110°; C2 on C3 equatorial; O8 on C7 equatorial; C16 on C7 axial	0.00
2	C6-C7-O8-C9 -169°; C7-O8-C9-O10 8°; O8-C9-C11-N12 4°; C6-C7-C16-O17 -101°	2.12
3	C6-C7-O8-C9 -72°; C7-O8-C9-O10 -1°; O8-C9-C11-N12 0°; C6-C7-C16-O17 -16°; C2 on C3 equatorial; O8 on C7 equatorial; C16 on C7 axial	2.39
4	C6-C7-O8-C9 -72°; C7-O8-C9-O10 -2°; O8-C9-C11-N12 -180°; C6-C7-C16-O17 -17°; C2 on C3 equatorial; O8 on C7 equatorial; C16 on C7 axial	2.50
5	C6-C7-O8-C9 59°; C7-O8-C9-O10 0°; O8-C9-C11-N12 -1°; C6-C7-C16-O17 -129°; C2 on C3 equatorial; O8 on C7 equatorial; C16 on C7 axial	2.57

N#C[C@H]1CSC[C@@](OC(=O)c2nnsn2)(C(=O)Cl)C1:

conformer	shape	ΔE (kcal/mol)
1	C6-C7-O8-C9 66°; C7-O8-C9-O10 5°; O8-C9-C11-N12 -178°; C6-C7-C16-O17 23°; C2 on C3 equatorial; O8 on C7 axial; C16 on C7 equatorial	0.00
2	C6-C7-O8-C9 168°; C7-O8-C9-O10 -2°; O8-C9-C11-N12 179°; C6-C7-C16-O17 97°; C2 on C3 equatorial; O8 on C7 axial; C16 on C7 equatorial	1.42
3	C6-C7-O8-C9 170°; C7-O8-C9-O10 3°; O8-C9-C11-N12 1°; C6-C7-C16-O17 -90°; C2 on C3 equatorial; O8 on C7 axial; C16 on C7 equatorial	2.88
4	C6-C7-O8-C9 61°; C7-O8-C9-O10 12°; O8-C9-C11-N12 12°; C6-C7-C16-O17 21°	4.74
5	C6-C7-O8-C9 68°; C7-O8-C9-O10 2°; O8-C9-C11-N12 4°; C6-C7-C16-O17 21°	5.45

CC(=O)NCOC(=O)c1cccc(Br)c1:

conformer	shape	ΔE (kcal/mol)
1	C1-C2-N4-C5 174°; C2-N4-C5-O6 -90°; N4-C5-O6-C7 -69°; C5-O6-C7-O8 1°; O6-C7-C9-C10 -2°	0.00
2	C1-C2-N4-C5 172°; C2-N4-C5-O6 -89°; N4-C5-O6-C7 -69°; C5-O6-C7-O8 1°; O6-C7-C9-C10 178°	0.06
3	C1-C2-N4-C5 -13°; C2-N4-C5-O6 -77°; N4-C5-O6-C7 -72°; C5-O6-C7-O8 -1°; O6-C7-C9-C10 179°	2.22
4	C1-C2-N4-C5 173°; C2-N4-C5-O6 -86°; N4-C5-O6-C7 -179°; C5-O6-C7-O8 2°; O6-C7-C9-C10 -179°	2.80
5	C1-C2-N4-C5 -174°; C2-N4-C5-O6 85°; N4-C5-O6-C7 174°; C5-O6-C7-O8 -1°; O6-C7-C9-C10 -5°	2.97

CC(C)[C@H](F)Cc1ccco1:

conformer	shape	ΔE (kcal/mol)
1	C1-C2-C4-F5 -62°; C2-C4-C6-C7 -59°; C4-C6-C7-C8 115°	0.00
2	C1-C2-C4-F5 -62°; C2-C4-C6-C7 -171°; C4-C6-C7-C8 -110°	0.72
3	C1-C2-C4-F5 71°; C2-C4-C6-C7 -63°; C4-C6-C7-C8 124°	0.72
4	C1-C2-C4-F5 -168°; C2-C4-C6-C7 -172°; C4-C6-C7-C8 -111°	0.94
5	C1-C2-C4-F5 -178°; C2-C4-C6-C7 53°; C4-C6-C7-C8 -103°	1.17